Computed vibrations of c1ccc(C[C@H]2C=C[C@H](C3CCC3)C=C2)cc1, C17H20 (gas phase, harmonic)

Frequencies (harmonic, cm-1): 21, 34, 43, 76, 77, 121, 128, 156, 220, 270, 334, 347, 359, 391, 411, 462, 475, 526, 575, 581, 609, 629, 660, 711, 721, 753, 760, 788, 821, 822, 844, 859, 905, 911, 928, 939, 942, 961, 975, 987, 997, 1001, 1004, 1005, 1018, 1019, 1050, 1059, 1075, 1101, 1114, 1126, 1159, 1170, 1185, 1188, 1199, 1203, 1221, 1230, 1234, 1258, 1264, 1270, 1290, 1293, 1299, 1326, 1343, 1358, 1366, 1374, 1388, 1419, 1449, 1482, 1486, 1490, 1492, 1516, 1533, 1632, 1654, 1682, 1729, 2969, 2985, 3031, 3044, 3045, 3053, 3068, 3085, 3111, 3114, 3130, 3140, 3146, 3162, 3164, 3169, 3172, 3185, 3194, 3206
Zero-point energy: 203.1 kcal/mol
Entropy at 298.15 K (vibrations below 60 cm^-1 counted as 60): 516.1 J/(mol K)
Rotational constants (GHz): 1.446, 0.181, 0.171